**Conformers, calculated (isolated molecules, atoms numbered as in the SMILES, hydrogens last, machine-learned potential, ±0.4 kJ/mol)**

CN(C)CC(=O)/C=C(/O)CO:

{"conformer": "1", "shape": "C1-N2-C4-C5 -169°; N2-C4-C5-O6 -147°; C4-C5-C7-C8 177°; C7-C8-O9-H21 -180°; C7-C8-C10-O11 -178°; hydrogen bond O9-H···O11 1.86 Å", "delta_e_kj_per_mol": 0.00}
{"conformer": "2", "shape": "C1-N2-C4-C5 -170°; N2-C4-C5-O6 -146°; C4-C5-C7-C8 176°; C7-C8-O9-H21 -180°; C7-C8-C10-O11 -177°; hydrogen bond O9-H···O11 1.85 Å", "delta_e_kj_per_mol": 0.01}
{"conformer": "3", "shape": "C1-N2-C4-C5 68°; N2-C4-C5-O6 -147°; C4-C5-C7-C8 -180°; C7-C8-O9-H21 -179°; C7-C8-C10-O11 176°; hydrogen bond O9-H···O11 1.87 Å", "delta_e_kj_per_mol": 0.07}
{"conformer": "4", "shape": "C1-N2-C4-C5 -168°; N2-C4-C5-O6 -147°; C4-C5-C7-C8 -173°; C7-C8-O9-H21 0°; C7-C8-C10-O11 -65°; hydrogen bond O11-H···O6 1.90 Å", "delta_e_kj_per_mol": 2.33}

CN(C)CC(=O)/C=C(\O)CO:

{"conformer": "1", "shape": "C1-N2-C4-C5 -168°; N2-C4-C5-O6 -150°; C4-C5-C7-C8 178°; C7-C8-O9-H21 0°; C7-C8-C10-O11 -129°; hydrogen bond O9-H···O6 1.65 Å", "delta_e_kj_per_mol": 0.00}
{"conformer": "2", "shape": "C1-N2-C4-C5 -70°; N2-C4-C5-O6 150°; C4-C5-C7-C8 -179°; C7-C8-O9-H21 1°; C7-C8-C10-O11 -135°; hydrogen bond O9-H···O6 1.64 Å", "delta_e_kj_per_mol": 0.18}
{"conformer": "3", "shape": "C1-N2-C4-C5 168°; N2-C4-C5-O6 147°; C4-C5-C7-C8 -177°; C7-C8-O9-H21 1°; C7-C8-C10-O11 5°; hydrogen bond O9-H···O6 1.65 Å", "delta_e_kj_per_mol": 0.80}
{"conformer": "4", "shape": "C1-N2-C4-C5 -61°; N2-C4-C5-O6 129°; C4-C5-C7-C8 5°; C7-C8-O9-H21 16°; C7-C8-C10-O11 -132°; hydrogen bond O9-H···N2 1.60 Å", "delta_e_kj_per_mol": 5.38}
{"conformer": "5", "shape": "C1-N2-C4-C5 65°; N2-C4-C5-O6 2°; C4-C5-C7-C8 -179°; C7-C8-O9-H21 1°; C7-C8-C10-O11 6°; hydrogen bond O9-H···O6 1.66 Å", "delta_e_kj_per_mol": 7.42}

Cc1ccc(CCO)c(NC(=O)[C@H]2CCC[C@H]3C[C@@H](N)CO[C@H]32)c1:

{"conformer": "1", "shape": "C4-C5-C6-C7 -99°; C5-C6-C7-O8 -173°; C6-C7-O8-H34 -166°; C5-C9-N10-C11 -161°; C9-N10-C11-O12 -2°; C11 on C13 equatorial; C18 on C17 equatorial; O22 on C23 axial; C16 on C17 axial; N20 on C19 axial; C13 on C23 equatorial", "delta_e_kj_per_mol": 0.00}
{"conformer": "2", "shape": "C4-C5-C6-C7 -105°; C5-C6-C7-O8 -85°; C6-C7-O8-H34 107°; C5-C9-N10-C11 -169°; C9-N10-C11-O12 -28°; hydrogen bond O8-H···O22 1.81 Å; hydrogen bond N10-H···O8 1.90 Å", "delta_e_kj_per_mol": 1.73}
{"conformer": "3", "shape": "C4-C5-C6-C7 88°; C5-C6-C7-O8 61°; C6-C7-O8-H34 -62°; C5-C9-N10-C11 178°; C9-N10-C11-O12 1°; hydrogen bond N10-H···O22 1.92 Å", "delta_e_kj_per_mol": 2.05}
{"conformer": "4", "shape": "C4-C5-C6-C7 2°; C5-C6-C7-O8 179°; C6-C7-O8-H34 179°; C5-C9-N10-C11 172°; C9-N10-C11-O12 2°; hydrogen bond N10-H···O22 1.83 Å", "delta_e_kj_per_mol": 4.03}
{"conformer": "5", "shape": "C4-C5-C6-C7 -89°; C5-C6-C7-O8 -60°; C6-C7-O8-H34 66°; C5-C9-N10-C11 179°; C9-N10-C11-O12 -4°; hydrogen bond N10-H···O22 2.00 Å", "delta_e_kj_per_mol": 7.50}

CS[C@H]1C[C@H](NC(C)=O)[C@H](N)[C@](N)(C(=O)NCC[C@H]2CCCS2)C1:

{"conformer": "1", "shape": "C1-S2-C3-C4 51°; C4-C5-N6-C7 77°; C5-N6-C7-C8 -177°; C5-C10-N11-H37 -87°; C10-C12-N13-H39 174°; S2 on C3 axial; N6 on C5 equatorial; N11 on C10 axial; N13 on C12 axial; C14 on C12 equatorial", "delta_e_kj_per_mol": 0.00}
{"conformer": "2", "shape": "C1-S2-C3-C4 44°; C4-C5-N6-C7 77°; C5-N6-C7-C8 -178°; C5-C10-N11-H37 -68°; C10-C12-N13-H39 -35°; S2 on C3 axial; N6 on C5 equatorial; N11 on C10 axial; N13 on C12 axial; C14 on C12 equatorial; hydrogen bond N11-H···O15 2.19 Å; hydrogen bond N16-H···N13 2.05 Å", "delta_e_kj_per_mol": 6.68}
{"conformer": "3", "shape": "C1-S2-C3-C4 85°; C4-C5-N6-C7 171°; C5-N6-C7-C8 173°; C5-C10-N11-H37 104°; C10-C12-N13-H39 -165°; S2 on C3 axial; N6 on C5 equatorial; N11 on C10 axial; N13 on C12 axial; C14 on C12 equatorial; hydrogen bond N11-H···O15 2.18 Å", "delta_e_kj_per_mol": 24.00}
{"conformer": "4", "shape": "C1-S2-C3-C4 66°; C4-C5-N6-C7 78°; C5-N6-C7-C8 -179°; C5-C10-N11-H37 -83°; C10-C12-N13-H39 72°; hydrogen bond N11-H···O15 2.05 Å", "delta_e_kj_per_mol": 28.65}
{"conformer": "5", "shape": "C1-S2-C3-C4 85°; C4-C5-N6-C7 88°; C5-N6-C7-C8 9°; C5-C10-N11-H37 -84°; C10-C12-N13-H39 -51°; S2 on C3 axial; N6 on C5 equatorial; N11 on C10 axial; N13 on C12 axial; C14 on C12 equatorial", "delta_e_kj_per_mol": 32.66}